# Calculated conformers (gas phase, atoms numbered as in the SMILES, hydrogens last, ±0.1 kcal/mol)

## O/N=C(\Br)C[C@@H]1CO1

conformer: shape, ΔE (kcal/mol)
- 1: H9-O1-N2-C3 178°; N2-C3-C5-C6 -111°; C3-C5-C6-C7 -95°, 0.00
- 2: H9-O1-N2-C3 -179°; N2-C3-C5-C6 113°; C3-C5-C6-C7 -93°, 0.31
- 3: H9-O1-N2-C3 -180°; N2-C3-C5-C6 -117°; C3-C5-C6-C7 146°, 0.50
- 4: H9-O1-N2-C3 178°; N2-C3-C5-C6 -97°; C3-C5-C6-C7 29°, 1.76
- 5: H9-O1-N2-C3 0°; N2-C3-C5-C6 -92°; C3-C5-C6-C7 35°, 2.34

## O/N=C(/Br)COC(F)(F)F

- 1: H11-O1-N2-C3 -177°; N2-C3-C5-O6 134°; C3-C5-O6-C7 -86°; C5-O6-C7-F8 177°, 0.00
- 2: H11-O1-N2-C3 -178°; N2-C3-C5-O6 124°; C3-C5-O6-C7 170°; C5-O6-C7-F8 -62°, 0.24
- 3: H11-O1-N2-C3 -180°; N2-C3-C5-O6 -180°; C3-C5-O6-C7 179°; C5-O6-C7-F8 60°, 0.38
- 4: H11-O1-N2-C3 -178°; N2-C3-C5-O6 -68°; C3-C5-O6-C7 -84°; C5-O6-C7-F8 -179°, 1.40

## O/N=C(\Br)COC(F)(F)F

- 1: H11-O1-N2-C3 -180°; N2-C3-C5-O6 -117°; C3-C5-O6-C7 -165°; C5-O6-C7-F8 63°, 0.00
- 2: H11-O1-N2-C3 179°; N2-C3-C5-O6 126°; C3-C5-O6-C7 -79°; C5-O6-C7-F8 -177°, 0.12
- 3: H11-O1-N2-C3 -1°; N2-C3-C5-O6 -118°; C3-C5-O6-C7 -163°; C5-O6-C7-F8 -177°, 1.47
- 4: H11-O1-N2-C3 1°; N2-C3-C5-O6 127°; C3-C5-O6-C7 -78°; C5-O6-C7-F8 -176°, 1.60

## O/N=C(/Br)Cc1ccc(C(F)(F)F)cc1

- 1: H16-O1-N2-C3 177°; N2-C3-C5-C6 102°; C3-C5-C6-C7 108°; C8-C9-C10-F11 126°, 0.00
- 2: H16-O1-N2-C3 178°; N2-C3-C5-C6 101°; C3-C5-C6-C7 104°; C8-C9-C10-F11 88°, 0.00
- 3: H16-O1-N2-C3 177°; N2-C3-C5-C6 102°; C3-C5-C6-C7 -65°; C8-C9-C10-F11 143°, 0.03

## O/N=C(\Br)Cc1ccc(C(F)(F)F)cc1

- 1: H16-O1-N2-C3 -180°; N2-C3-C5-C6 112°; C3-C5-C6-C7 106°; C8-C9-C10-F11 -19°, 0.00
- 2: H16-O1-N2-C3 -179°; N2-C3-C5-C6 113°; C3-C5-C6-C7 -66°; C8-C9-C10-F11 121°, 0.03
- 3: H16-O1-N2-C3 0°; N2-C3-C5-C6 -111°; C3-C5-C6-C7 -113°; C8-C9-C10-F11 156°, 1.20

## O/N=C(\CB(O)O)[C@@H]1CO1

- 1: H11-O1-N2-C3 179°; N2-C3-C4-B5 90°; C3-C4-B5-O6 31°; C4-B5-O6-H14 2°; C4-B5-O7-H15 -177°; hydrogen bond O6-H···O10 1.88 Å, 0.00
- 2: H11-O1-N2-C3 -176°; N2-C3-C4-B5 -76°; C3-C4-B5-O6 57°; C4-B5-O6-H14 0°; C4-B5-O7-H15 -179°; hydrogen bond O6-H···O1 1.95 Å, 1.43
- 3: H11-O1-N2-C3 -176°; N2-C3-C4-B5 -78°; C3-C4-B5-O6 -127°; C4-B5-O6-H14 0°; C4-B5-O7-H15 2°; hydrogen bond O7-H···O1 1.95 Å, 5.25
- 4: H11-O1-N2-C3 -180°; N2-C3-C4-B5 -72°; C3-C4-B5-O6 150°; C4-B5-O6-H14 178°; C4-B5-O7-H15 -180°, 7.06